**Bonds broken and formed, computed (gas phase, 298.15 K, bond dissociation enthalpies in kcal/mol, ±0.5 kcal/mol)**

C#Cc1cnccc1N(C)C + chlorine, ClCl → chloroacetylene, C#CCl + CN(C)c1ccncc1Cl: ΔH -7.2 kcal/mol
  broken: C-C in C#Cc1cnccc1N(C)C 136.9, Cl-Cl in chlorine, ClCl 57.8
  formed: C-Cl in chloroacetylene, C#CCl 109.6, C-Cl in CN(C)c1ccncc1Cl 92.3

C=C(C)C(O)C(O)COC(C)=O + chloromethane, CCl → CC(=O)OCC(C)O + C=C(C)C(O)Cl: ΔH -2.3 kcal/mol
  broken: C-C in C=C(C)C(O)C(O)COC(C)=O 67.5, C-Cl in chloromethane, CCl 83.6
  formed: C-C in CC(=O)OCC(C)O 83.5, C-Cl in C=C(C)C(O)Cl 69.9

NC(=S)NS + methane, C → methanethiol, CS + NC(N)=S: ΔH -5.9 kcal/mol
  broken: S-N in NC(=S)NS 60.1, C-H in methane, C 104.7
  formed: S-C in methanethiol, CS 74.4, N-H in NC(N)=S 96.3

C#Cc1cnccc1Cl + hydrogen sulfide, S → Sc1cnccc1Cl + acetylene, C#C: ΔH 8.9 kcal/mol
  broken: C-C in C#Cc1cnccc1Cl 140.7, S-H in hydrogen sulfide, S 90.9
  formed: C-S in Sc1cnccc1Cl 89.5, C-H in acetylene, C#C 133.2

C#CC(C)C(=O)NC(COCO)OC(S)(Cl)n1nnnc1F + hydrogen, [H][H] → C#CC(C)C=O + NC(COCO)OC(S)(Cl)n1nnnc1F: ΔH 11.9 kcal/mol
  broken: C-N in C#CC(C)C(=O)NC(COCO)OC(S)(Cl)n1nnnc1F 104.2, H-H in hydrogen, [H][H] 104.1
  formed: C-H in C#CC(C)C=O 90.8, N-H in NC(COCO)OC(S)(Cl)n1nnnc1F 105.6

CCOC(=O)COO + chloromethane, CCl → ethane, CC + O=C(COO)OCCl: ΔH 3.9 kcal/mol
  broken: C-C in CCOC(=O)COO 91.0, C-Cl in chloromethane, CCl 83.6
  formed: C-C in ethane, CC 90.0, C-Cl in O=C(COO)OCCl 80.7